# Heats of reaction (computed, isolated molecules, 298.15 K, from a machine-learned potential, ±2 kJ/mol)

reaction: ΔH (kJ/mol) | ΔG (kJ/mol)
C#Cc1cnsn1 + methane (C) → acetylene (C#C) + Cc1cnsn1: 16.9 | 14.0